# Isomers, calculated (isolated molecules, 298.15 K, ±1 kJ/mol)

## C10H16O2S2

isomer: relative enthalpy (kJ/mol)
- COC(=O)[C@H]1CSCC[C@H]2SCC[C@H]21: 17.2
- COC(=O)[C@H]1CSCC[C@@H]2SCC[C@@H]21: 8.7
- COC(=O)[C@H]1CSCC[C@@H]2SCC[C@H]21: 0.2
- COC(=O)[C@H]1CSCC[C@H]2SCC[C@@H]21: 0.0

## C5H11FNPS

- CS[C@H]1N[C@H]1[P@](C)CF: 4.4
- CS[C@H]1N[C@H]1[P@@](C)CF: 3.6
- CS[C@H]1N[C@@H]1[P@](C)CF: 2.0
- CS[C@H]1N[C@@H]1[P@@](C)CF: 0.0

## C9H15NO

- CCO[C@H]1CCC[C@@H](C#N)C1: 3.2
- CCO[C@H]1CCC[C@H](C#N)C1: 0.0

## C11H20N2O2

- OC[C@]1(/N=C\N2CCCC2)CCCCO1: 51.7
- OC[C@]1(/N=C/N2CCCC2)CCCCO1: 0.0

## C8H15NO3

- COC[C@H]1COC(=O)[C@H]1N(C)C: 6.1
- COC[C@H]1COC(=O)[C@@H]1N(C)C: 0.0

## C13H13F2N3OS

- C=CO/N=C(/C[C@H](c1ccsn1)C(F)F)c1ccc[nH]1: 2.9
- C=CO/N=C(\C[C@H](c1ccsn1)C(F)F)c1ccc[nH]1: 0.0